## Conformers of CO/C(=C\C#N)C1CC1 (computed, isolated molecules, atoms numbered as in the SMILES, hydrogens last, from a machine-learned potential, ±0.4 kJ/mol)

conformer,shape,ΔE (kJ/mol)
1,C1-O2-C3-C4 -1°; O2-C3-C7-C8 33°,0.0
2,C1-O2-C3-C4 7°; O2-C3-C7-C8 -89°,7.8
3,C1-O2-C3-C4 169°; O2-C3-C7-C8 158°,13.8
4,C1-O2-C3-C4 -179°; O2-C3-C7-C8 -87°,13.9